## Calculated electron affinities of radicals (isolated molecules, 298.15 K, ±0.03 eV)

radical                        anion                           electron affinity (eV)
O=C([N]CCc1ccccc1)c1cccc(S)c1  O=C([N-]CCc1ccccc1)c1cccc(S)c1  3.116
O=C(NCCc1ccccc1)c1cccc([S])c1  O=C(NCCc1ccccc1)c1cccc([S-])c1  2.652
C[N]c1cccc(P(C)C)c1C=O         C[N-]c1cccc(P(C)C)c1C=O         1.986